Reaction enthalpies from bond strengths, calculated (gas phase, 298.15 K, bond dissociation enthalpies in kJ/mol, machine-learned potential, ±2 kJ/mol)

C#CCCCN=O + chloromethane, CCl → CCN=O + C#CCCCl: ΔH -7 kJ/mol
  broken: C-C in C#CCCCN=O 255, C-Cl in chloromethane, CCl 350
  formed: C-C in CCN=O 256, C-Cl in C#CCCCl 356

CC(=O)C(O)N(C)C + hydrogen chloride, Cl → chloromethane, CCl + CN(C)C(O)C=O: ΔH 66 kJ/mol
  broken: C-C in CC(=O)C(O)N(C)C 371, Cl-H in hydrogen chloride, Cl 431
  formed: C-Cl in chloromethane, CCl 350, C-H in CN(C)C(O)C=O 386

OCN1CCC(F)C1 + ammonia, N → NC1CCN(CO)C1 + hydrogen fluoride, F: ΔH -3 kJ/mol
  broken: C-F in OCN1CCC(F)C1 473, N-H in ammonia, N 449
  formed: C-N in NC1CCN(CO)C1 355, F-H in hydrogen fluoride, F 570

C=Cc1cc(N)n[nH]1 + hydrogen peroxide, OO → hydroxylamine, NO + C=Cc1cc(O)n[nH]1: ΔH -91 kJ/mol
  broken: N-C in C=Cc1cc(N)n[nH]1 457, O-O in hydrogen peroxide, OO 210
  formed: N-O in hydroxylamine, NO 266, C-O in C=Cc1cc(O)n[nH]1 492